Computed bond lengths and angles (isolated molecules, atoms numbered as in the SMILES, hydrogens last)

COC(=O)/C=C\C=C\Cc1ccccc1:

bond: length (Å)
C1-O2: 1.430
O2-C3: 1.348
C3=O4: 1.209
C3-C5: 1.473
C5=C6: 1.346
C6-C7: 1.449
C7=C8: 1.342
C8-C9: 1.496
C9-C10: 1.512
C10:C11: 1.392
C11:C12: 1.392
C12:C13: 1.389
C13:C14: 1.392
C14:C15: 1.389
C15:C10: 1.396

angle: value (degrees)
C1-O2-C3: 114.3
O2-C3-O4: 122.7
O2-C3-C5: 110.0
O4-C3-C5: 127.3
C3-C5-C6: 124.9
C5-C6-C7: 127.8
C6-C7-C8: 121.0
C7-C8-C9: 124.3
C8-C9-C10: 111.8
C9-C10-C11: 121.2
C9-C10-C15: 120.1
C11-C10-C15: 118.8
C10-C11-C12: 120.7
C11-C12-C13: 120.1

COC(=O)/C=C/C=C/F:

bond: length (Å)
C1-O2: 1.431
O2-C3: 1.344
C3=O4: 1.207
C3-C5: 1.474
C5=C6: 1.340
C6-C7: 1.445
C7=C8: 1.332
C8-F9: 1.335

angle: value (degrees)
C1-O2-C3: 114.3
O2-C3-O4: 123.4
O2-C3-C5: 110.9
O4-C3-C5: 125.7
C3-C5-C6: 120.0
C5-C6-C7: 123.9
C6-C7-C8: 120.8
C7-C8-F9: 121.5

COC(=O)/C=C\C=C/F:

bond: length (Å)
C1-O2: 1.431
O2-C3: 1.346
C3=O4: 1.209
C3-C5: 1.474
C5=C6: 1.345
C6-C7: 1.448
C7=C8: 1.333
C8-F9: 1.341

angle: value (degrees)
C1-O2-C3: 114.3
O2-C3-O4: 122.8
O2-C3-C5: 110.1
O4-C3-C5: 127.1
C3-C5-C6: 124.9
C5-C6-C7: 126.7
C6-C7-C8: 122.4
C7-C8-F9: 122.0

COC(=O)/C=C/C=C/S(C)(=O)=O:

bond: length (Å)
C1-O2: 1.433
O2-C3: 1.341
C3=O4: 1.206
C3-C5: 1.479
C5=C6: 1.340
C6-C7: 1.449
C7=C8: 1.338
C8-S9: 1.754
S9-C10: 1.765
S9=O11: 1.432
S9=O12: 1.433

angle: value (degrees)
C1-O2-C3: 114.3
O2-C3-O4: 123.9
O2-C3-C5: 110.8
O4-C3-C5: 125.3
C3-C5-C6: 120.2
C5-C6-C7: 122.5
C6-C7-C8: 122.9
C7-C8-S9: 120.3
C8-S9-C10: 103.3
C8-S9-O11: 107.5
C8-S9-O12: 108.3
C10-S9-O11: 107.7
C10-S9-O12: 108.0
O11-S9-O12: 120.6